Computed geometry (gas phase, Å, at the energy minimum)

COc1oc(O)c(C#N)c1C(N)=O, C7H6N2O4:

Rotational constants (GHz): 1.068, 0.768, 0.458

19
COc1oc(O)c(C#N)c1C(N)=O
C 0.475 -1.842 -1.084
O -0.177 -2.120 0.049
O 0.886 -2.912 -1.752
H 0.161 0.023 2.833
N 0.194 2.435 -0.750
C -0.546 -0.919 0.608
O -1.202 -1.088 1.732
N 1.757 0.586 -3.292
C -0.456 1.547 0.043
H 0.829 2.171 -1.480
C -0.903 -0.207 2.830
C 1.216 0.090 -2.392
H -1.477 0.707 2.739
C -0.131 0.123 -0.167
H -1.170 -0.765 3.721
C 0.568 -0.503 -1.288
H 1.320 -2.629 -2.564
O -1.270 1.906 0.879
H -0.076 3.397 -0.664

Nc1nnc(CSc2ncns2)c(O)n1, C6H6N6OS2:

Rotational constants (GHz): 1.236, 0.258, 0.229

21
Nc1nnc(CSc2ncns2)c(O)n1
H -1.468 0.109 0.250
N -2.177 0.024 -1.372
C 2.180 -0.469 2.158
N 0.843 -0.562 2.164
N 2.301 0.716 0.230
N -3.623 -0.973 -2.879
N 2.938 0.123 1.224
C -3.400 -0.508 -1.679
C 0.979 0.686 0.155
H 1.074 2.246 -1.248
N 2.838 -1.005 3.215
H 2.327 -1.641 3.797
C -1.406 -0.045 -2.437
H 3.829 -1.122 3.121
C 0.232 0.003 1.148
H -0.589 1.865 -0.766
O -1.089 -0.087 1.138
S -2.240 -0.755 -3.760
S 0.232 0.497 -2.545
H -4.171 -0.544 -0.925
C 0.389 1.443 -0.989

O=C(Nc1ccccc1)[C@@H]1C[C@@]2(/C=N/O)SCCC[C@@H]2CCN1, C17H23N3O2S:

Rotational constants (GHz): 0.447, 0.154, 0.147

46
O=C(Nc1ccccc1)[C@@H]1C[C@@]2(/C=N/O)SCCC[C@@H]2CCN1
O 2.040 -1.419 -0.112
H 0.260 -0.498 -5.104
H 1.654 -0.764 3.251
H 2.045 1.425 -2.375
C -0.601 0.572 -1.630
C 0.262 -0.461 -0.972
O -2.554 -1.473 1.064
S -1.106 -0.180 -3.233
H -2.963 1.056 0.916
N -0.615 -0.709 2.023
C -1.948 0.687 -0.884
H -2.554 -0.197 -1.096
C -0.826 -3.035 2.801
C 1.115 -1.700 3.333
C -1.733 -0.594 1.268
C 0.018 1.961 -1.893
N -0.976 1.761 1.185
H 1.237 2.242 -0.133
H 2.619 -2.641 4.524
H -0.028 0.115 1.985
H 0.752 3.717 -0.961
C 0.459 -0.070 -4.122
H 1.859 1.396 -4.816
H -0.813 -5.020 3.588
H 1.386 -4.788 4.699
H -1.782 -3.136 2.315
C -0.705 2.958 0.389
H 1.199 -0.699 -3.623
C -1.932 0.798 0.645
C 1.657 -2.757 4.045
H -0.369 3.723 1.090
C -0.128 -1.832 2.709
H -0.787 2.518 -2.387
C 1.220 1.960 -2.846
C 0.966 -3.962 4.144
H 1.541 2.997 -2.967
H 0.191 1.959 -4.744
C 0.401 2.736 -0.630
H -1.605 3.352 -0.099
N 1.493 -0.266 -0.707
H -1.302 2.046 2.098
H -0.199 -1.423 -0.753
C 0.943 1.365 -4.220
H -2.481 1.539 -1.308
C -0.268 -4.089 3.519
H 2.957 -1.169 0.025

O=C(Nc1ccccc1)[C@@H]1C[C@@]2(/C=N\O)SCCC[C@@H]2CCN1, C17H23N3O2S:

Rotational constants (GHz): 0.649, 0.117, 0.110

46
O=C(Nc1ccccc1)[C@@H]1C[C@@]2(/C=N\O)SCCC[C@@H]2CCN1
H 2.667 3.413 1.471
C 0.449 -2.043 -1.237
C 1.138 6.049 -0.911
H 0.700 6.778 -1.578
H 0.128 -2.871 -1.859
H -0.665 0.319 -1.125
H 0.695 -4.987 -0.818
S 1.104 -3.409 0.960
C -1.793 -3.960 -0.190
C 2.314 6.342 -0.226
H -0.464 2.523 -0.303
C 0.467 -4.936 0.248
H 0.060 -1.276 2.134
C -1.021 -5.074 0.497
C 1.067 3.864 0.119
H -0.396 4.594 -1.272
H 1.035 -5.723 0.744
C 0.338 -0.935 1.136
C 0.014 -2.118 0.205
C 0.707 1.553 0.973
N 1.170 -1.227 -1.906
H -2.091 -1.705 -1.616
C 0.519 4.820 -0.740
H 2.797 7.299 -0.357
C -2.444 -0.131 -0.218
O 1.681 1.454 1.696
H 2.164 0.344 -1.783
H -1.632 -4.033 -1.271
C 2.855 5.389 0.627
H 3.768 5.605 1.165
H -1.763 -2.448 1.329
H -0.999 0.631 1.731
C -1.483 -2.527 0.273
H -3.152 0.345 -0.898
O 1.610 -0.127 -1.155
C -0.339 0.431 0.881
N -1.179 0.588 -0.295
H -1.368 -6.037 0.116
N 0.382 2.647 0.236
C -2.386 -1.611 -0.565
H -2.838 0.007 0.791
H -1.209 -5.056 1.572
C 2.246 4.151 0.809
H 1.415 -0.784 1.158
H -3.404 -2.007 -0.506
H -2.863 -4.118 -0.041

O=C(N[C@@H]1CCC[C@@H]1B(O)O)c1nnnc2nnoc12, C9H11BN6O4:

Rotational constants (GHz): 0.797, 0.170, 0.152

31
O=C(N[C@@H]1CCC[C@@H]1B(O)O)c1nnnc2nnoc12
H 2.397 -0.353 3.195
H 1.061 -2.328 3.427
N -0.550 1.618 -4.852
N -2.858 2.377 -4.950
H 1.757 1.034 1.469
N 0.116 0.879 -2.767
C 0.533 -1.455 3.043
C -0.104 -0.035 1.263
H 1.478 -3.850 1.399
C -2.087 1.627 -2.989
H -0.560 -2.160 1.288
C 1.327 -0.152 3.249
N -0.136 0.344 -0.132
O -3.334 1.966 -2.777
C 0.903 0.780 2.094
H -0.423 -1.396 3.565
N -3.791 2.471 -4.165
C -1.064 1.104 -2.196
H -1.113 0.134 1.638
C 0.280 -1.499 1.524
H 0.458 1.711 2.440
H 0.698 0.235 -0.691
C -1.247 0.787 -0.736
H 1.132 0.284 4.227
H 3.003 -1.587 -0.486
O 2.257 -1.156 -0.061
B 1.554 -2.011 0.739
C -1.730 1.853 -4.308
N 0.375 1.122 -4.054
O -2.344 0.950 -0.228
O 2.010 -3.295 0.829

COC(=O)CC(=O)Nc1cccc(CO)c1, C11H13NO4:

Rotational constants (GHz): 0.868, 0.255, 0.201

29
COC(=O)CC(=O)Nc1cccc(CO)c1
C 0.465 2.294 2.007
C -1.125 -2.607 -1.278
H 0.408 0.067 4.558
C -0.026 -0.417 2.526
H 1.192 4.218 2.579
C -0.650 -1.896 -2.517
N -0.474 -0.711 0.116
C 0.571 1.798 3.304
H -0.249 4.266 1.568
H -0.809 -3.645 -1.300
H -0.508 -0.245 -0.782
C 0.020 -2.160 -4.735
C 0.701 3.754 1.720
O -0.389 -2.760 -3.497
C -0.730 -2.042 0.085
H -0.214 -1.459 2.718
C 0.323 0.453 3.552
H 0.911 -1.558 -4.582
O 1.437 3.978 0.528
H 2.267 3.502 0.604
O -0.541 -0.697 -2.646
O -0.708 -2.791 1.043
H 0.223 -2.988 -5.402
H -0.775 -1.532 -5.127
H 0.049 1.814 -0.037
C -0.125 0.080 1.225
H -2.217 -2.605 -1.314
C 0.120 1.430 0.974
H 0.850 2.460 4.113